Geometry and vibrations (calculated, isolated molecules, Å, at the energy minimum):

N[C@@]1(NS(=O)(=O)[C@H]2CCCCCCS2)CCC[C@H](CO)C1, C14H28N2O3S2:

Harmonic vibrations (cm^-1): 21, 32, 38, 74, 80, 106, 122, 124, 148, 161, 171, 208, 212, 220, 228, 235, 245, 257, 283, 300, 310, 315, 329, 340, 352, 369, 412, 416, 424, 448, 471, 484, 501, 530, 552, 608, 621, 638, 692, 700, 745, 761, 774, 798, 820, 835, 855, 866, 897, 901, 902, 927, 933, 939, 954, 972, 983, 994, 1034, 1041, 1051, 1058, 1084, 1086, 1096, 1103, 1119, 1127, 1132, 1137, 1156, 1174, 1190, 1207, 1215, 1226, 1242, 1256, 1268, 1279, 1294, 1296, 1298, 1309, 1323, 1330, 1337, 1349, 1358, 1377, 1382, 1384, 1393, 1394, 1396, 1399, 1406, 1413, 1419, 1420, 1438, 1458, 1484, 1484, 1489, 1492, 1493, 1495, 1506, 1506, 1508, 1515, 1668, 3006, 3012, 3022, 3028, 3028, 3030, 3033, 3036, 3043, 3045, 3051, 3059, 3059, 3069, 3073, 3075, 3076, 3078, 3090, 3091, 3093, 3095, 3099, 3114, 3490, 3585, 3595, 3857
Zero-point energy: 11.695 eV
Entropy at 298.15 K (vibrations below 60 cm^-1 counted as 60): 641.6 J/(mol K)
Rotational constants (GHz): 0.529, 0.138, 0.120

49
C14H28N2O3S2
N 0.9834 0.8424 1.7779
C 0.7898 -0.5856 1.7662
N 0.5862 -1.1062 0.3852
S 1.4493 -0.6877 -0.9159
O 2.7427 -0.2060 -0.5307
O 1.3186 -1.7677 -1.8418
C 0.6118 0.7555 -1.6008
C 1.0258 0.9247 -3.0655
C 0.3199 -0.0152 -4.0488
C -0.2932 0.7108 -5.2402
C -1.2303 1.8651 -4.8805
C -2.2688 1.5744 -3.7902
C -1.8617 1.9180 -2.3491
S -1.1720 0.6081 -1.2938
C 1.9858 -1.2726 2.4260
C 2.0764 -0.9586 3.9148
C 0.7799 -1.3177 4.6315
C -0.4115 -0.6013 4.0041
C -1.7169 -0.9305 4.7141
O -2.0595 -2.3104 4.6685
C -0.4992 -0.9218 2.5154
H 1.8475 1.0908 1.3133
H 0.2121 1.3097 1.3163
H 0.1928 -2.0301 0.2862
H 1.0024 1.5871 -1.0144
H 2.1101 0.8086 -3.1159
H 0.8268 1.9650 -3.3237
H 1.0156 -0.7753 -4.3981
H -0.4652 -0.5563 -3.5215
H 0.4954 1.0961 -5.8917
H -0.8493 -0.0200 -5.8319
H -1.7567 2.1573 -5.7906
H -0.6553 2.7470 -4.5862
H -3.1502 2.1827 -4.0035
H -2.5969 0.5339 -3.8364
H -1.1961 2.7825 -2.3225
H -2.7540 2.1998 -1.7898
H 1.8674 -2.3504 2.2850
H 2.8933 -0.9789 1.8976
H 2.2835 0.1046 4.0468
H 2.9127 -1.5082 4.3484
H 0.6107 -2.3967 4.5797
H 0.8472 -1.0573 5.6898
H -0.2592 0.4774 4.1067
H -2.5282 -0.3230 4.3008
H -1.6248 -0.6873 5.7721
H -2.4233 -2.5031 3.8036
H -0.6902 -1.9930 2.3905
H -1.3246 -0.3803 2.0433

N[C@@]1(O)[C@H](CNCCO)[C@H]1NC(=O)NC1CCCCCC1, C14H28N4O3:

Harmonic vibrations (cm^-1): 12, 21, 28, 36, 58, 71, 78, 112, 118, 128, 156, 168, 188, 190, 216, 240, 249, 267, 283, 289, 307, 316, 319, 357, 365, 370, 384, 397, 450, 461, 492, 509, 518, 541, 565, 575, 625, 671, 731, 746, 768, 781, 791, 805, 815, 844, 845, 855, 865, 903, 909, 910, 973, 975, 1002, 1018, 1026, 1041, 1047, 1059, 1062, 1074, 1094, 1098, 1113, 1141, 1150, 1151, 1167, 1177, 1196, 1211, 1218, 1230, 1231, 1239, 1244, 1252, 1276, 1285, 1297, 1310, 1313, 1316, 1336, 1352, 1362, 1374, 1378, 1384, 1390, 1396, 1399, 1402, 1407, 1416, 1426, 1439, 1480, 1481, 1485, 1488, 1493, 1498, 1504, 1507, 1512, 1513, 1517, 1525, 1548, 1661, 1758, 3003, 3009, 3013, 3020, 3022, 3023, 3027, 3034, 3034, 3038, 3045, 3057, 3065, 3072, 3077, 3082, 3085, 3097, 3099, 3144, 3159, 3512, 3532, 3596, 3623, 3630, 3742, 3800
Zero-point energy: 11.887 eV
Entropy at 298.15 K (vibrations below 60 cm^-1 counted as 60): 658.4 J/(mol K)
Rotational constants (GHz): 0.943, 0.093, 0.091

49
C14H28N4O3
N -2.4384 0.7049 1.5531
C -1.7931 -0.5000 1.9258
O -1.3422 -0.5024 3.2546
C -2.1998 -1.8542 1.4166
C -2.1299 -3.0451 2.3287
N -3.2939 -3.0521 3.2070
C -3.1264 -3.8666 4.4039
C -2.0263 -3.3830 5.3467
O -2.1843 -2.0152 5.6735
C -0.9172 -1.2070 0.9352
N -0.8496 -0.7333 -0.4115
C 0.1546 0.1844 -0.6972
O 0.7558 0.7749 0.1817
N 0.3945 0.3731 -2.0281
C 1.2920 1.4424 -2.4567
C 0.9128 1.8095 -3.8891
C 1.9367 2.6584 -4.6447
C 2.6483 3.7328 -3.8182
C 3.8974 3.2090 -3.1097
C 3.6487 2.2424 -1.9563
C 2.7578 1.0425 -2.2695
H -3.4406 0.6634 1.6646
H -2.2131 0.9616 0.6035
H -0.8598 0.3227 3.3702
H -3.0275 -1.8353 0.7184
H -1.1803 -3.0021 2.8724
H -2.1259 -3.9697 1.7457
H -3.4753 -2.1016 3.5076
H -2.9249 -4.8986 4.1047
H -4.0747 -3.8583 4.9414
H -2.0831 -3.9410 6.2809
H -1.0352 -3.5629 4.9207
H -1.9002 -1.4916 4.9145
H 0.0012 -1.5985 1.3564
H -1.0292 -1.4239 -1.1223
H -0.3041 0.0629 -2.6807
H 1.1079 2.2984 -1.8029
H 0.7522 0.8848 -4.4525
H -0.0471 2.3313 -3.8597
H 1.4230 3.1224 -5.4875
H 2.6988 2.0075 -5.0794
H 1.9590 4.1793 -3.0956
H 2.9529 4.5395 -4.4869
H 4.5268 2.7191 -3.8592
H 4.4746 4.0547 -2.7300
H 4.6136 1.8818 -1.5954
H 3.1927 2.7820 -1.1214
H 2.8039 0.3573 -1.4244
H 3.1170 0.4993 -3.1491

N[C@]1(O)[C@H](CNCCO)[C@@H]1NC(=O)NC1CCCCCC1, C14H28N4O3:

Harmonic vibrations (cm^-1): 13, 21, 30, 41, 49, 70, 89, 93, 99, 113, 136, 168, 189, 206, 219, 247, 254, 264, 277, 285, 300, 316, 349, 363, 378, 396, 420, 446, 470, 500, 517, 519, 530, 546, 548, 567, 594, 667, 738, 746, 762, 774, 784, 817, 850, 860, 864, 889, 896, 902, 909, 910, 942, 975, 996, 1012, 1028, 1030, 1039, 1044, 1061, 1084, 1095, 1105, 1107, 1121, 1142, 1152, 1163, 1168, 1184, 1202, 1215, 1227, 1233, 1241, 1250, 1272, 1277, 1278, 1294, 1308, 1311, 1317, 1337, 1350, 1357, 1368, 1370, 1372, 1387, 1388, 1394, 1398, 1405, 1413, 1416, 1454, 1486, 1490, 1492, 1493, 1493, 1497, 1498, 1510, 1514, 1515, 1524, 1532, 1547, 1654, 1765, 2979, 2999, 3000, 3005, 3009, 3022, 3025, 3030, 3034, 3060, 3065, 3070, 3074, 3077, 3080, 3082, 3084, 3085, 3096, 3149, 3163, 3506, 3538, 3590, 3594, 3597, 3713, 3801
Zero-point energy: 11.891 eV
Entropy at 298.15 K (vibrations below 60 cm^-1 counted as 60): 658.2 J/(mol K)
Rotational constants (GHz): 0.445, 0.147, 0.121

49
C14H28N4O3
N -0.0951 -0.3881 4.2015
C 0.6608 -1.5256 3.7891
O 0.9940 -2.3588 4.8532
C 1.6754 -1.5017 2.6944
C 2.0210 -0.2235 1.9904
N 2.8057 0.6505 2.8652
C 3.3821 1.7913 2.1582
C 2.2874 2.8091 1.8783
O 1.5595 3.0805 3.0596
C 0.3250 -2.1783 2.4774
N -0.6387 -1.5440 1.6343
C -0.4319 -1.5513 0.2600
O 0.6188 -1.8985 -0.2431
N -1.5154 -1.1224 -0.4648
C -1.3423 -0.8052 -1.8802
C -0.6018 0.5217 -2.0337
C -0.3999 1.0171 -3.4642
C -1.6908 1.5072 -4.1220
C -2.5285 0.4261 -4.8098
C -2.5842 -0.9267 -4.0976
C -2.7001 -0.8743 -2.5728
H 0.5183 0.2972 4.6247
H -0.5442 0.0471 3.4071
H 0.1947 -2.4535 5.3803
H 2.4901 -2.2047 2.8117
H 2.5489 -0.4565 1.0583
H 1.1093 0.3046 1.7099
H 3.5390 0.1135 3.3073
H 3.8663 1.5041 1.2156
H 4.1299 2.2457 2.8080
H 1.6180 2.4379 1.0948
H 2.7255 3.7417 1.5252
H 1.6263 2.2621 3.5688
H 0.3532 -3.2605 2.4657
H -1.5978 -1.6467 1.9258
H -2.1815 -0.5515 0.0306
H -0.7143 -1.6009 -2.2833
H 0.3664 0.4056 -1.5432
H -1.1542 1.2887 -1.4784
H 0.0699 0.2386 -4.0721
H 0.3117 1.8433 -3.4276
H -1.4570 2.2740 -4.8621
H -2.2913 2.0064 -3.3567
H -2.1405 0.2599 -5.8169
H -3.5438 0.8080 -4.9361
H -1.6951 -1.5104 -4.3478
H -3.4287 -1.4863 -4.5019
H -3.1921 -1.7810 -2.2182
H -3.3281 -0.0316 -2.2628